Reaction enthalpies from bond strengths (calculated, gas phase, 298.15 K, bond dissociation enthalpies in kcal/mol, machine-learned potential, ±0.5 kcal/mol)

CSCNCNC(C)=O + ammonia, N → CSCNCN + acetamide, CC(N)=O: ΔH 6.0 kcal/mol
  broken: C-N in CSCNCNC(C)=O 92.7, N-H in ammonia, N 107.2
  formed: C-N in CSCNCN 82.3, N-H in acetamide, CC(N)=O 111.6